# Reaction enthalpies from bond strengths, calculated (isolated molecules, 298.15 K, bond dissociation enthalpies in kJ/mol, ±2 kJ/mol)

NCOc1cccc(C(N)=O)c1 + OO → NCOc1cccc(C(=O)O)c1 + NO; broken C-N in NCOc1cccc(C(N)=O)c1 411.3, O-O in OO 209.5; formed C-O in NCOc1cccc(C(=O)O)c1 457.7, N-O in NO 265.9; ΔH 620.8 - 723.6 = -102.8 kJ/mol